Computed positions (Å), relaxed molecules. Atoms in the order of the SMILES, hydrogens last

20
C7H10O3
C 2.063 -2.019 -2.124
C 1.439 -1.356 -1.142
C 0.463 -1.977 -0.260
C -0.227 -1.353 0.704
C -0.147 0.105 1.038
O -0.484 0.232 2.408
C -1.110 0.905 0.165
C -1.083 2.371 0.489
O -0.479 2.875 1.405
O -1.827 3.094 -0.364
H 2.786 -1.534 -2.760
H 1.860 -3.067 -2.303
H 1.668 -0.308 -0.992
H 0.291 -3.036 -0.415
H -0.935 -1.911 1.306
H 0.867 0.480 0.872
H -0.372 1.162 2.627
H -0.879 0.778 -0.894
H -2.131 0.547 0.312
H -1.766 4.013 -0.071

Bonds of each atom but hydrogen, with their lengths:
C1: C2 1.339, H11 1.078, H12 1.082
C2: C1 1.339, C3 1.455, H13 1.083
C3: C2 1.455, C4 1.340, H14 1.084
C4: C3 1.340, C5 1.498, H15 1.084
C5: C4 1.498, O6 1.417, C7 1.526, H16 1.094
O6: C5 1.417, H17 0.962
C7: C5 1.526, C8 1.502, H18 1.091, H19 1.092
C8: C7 1.502, O9 1.207, O10 1.343
O9: C8 1.207
O10: C8 1.343, H20 0.967

Double bonds: C1=C2, C3=C4, C8=O9

SMILES: C=C/C=C\[C@H](O)CC(=O)O

---

21
C8H8O5
C 1.580 -1.346 -1.631
C 1.428 -0.237 -2.072
C 1.205 1.125 -2.540
C 1.451 2.186 -1.487
O 1.906 3.260 -1.712
O 1.198 1.831 -0.165
C 0.078 1.118 0.148
O -0.881 1.018 -0.554
C 0.239 0.545 1.534
O -0.957 -0.068 1.961
C -1.152 -1.329 1.500
C -2.502 -1.831 1.899
O -0.327 -1.930 0.866
H 1.680 -2.325 -1.233
H 1.857 1.374 -3.374
H 0.172 1.234 -2.873
H 0.455 1.351 2.230
H 1.071 -0.158 1.517
H -3.262 -1.226 1.408
H -2.635 -1.725 2.974
H -2.605 -2.868 1.604

Bonds of each atom but hydrogen, with their lengths:
C1: C2 1.203, H14 1.062
C2: C1 1.203, C3 1.457
C3: C2 1.457, C4 1.515, H15 1.088, H16 1.091
C4: C3 1.515, O5 1.188, O6 1.392
O5: C4 1.188
O6: C4 1.392, C7 1.364
C7: O6 1.364, O8 1.193, C9 1.508
O8: C7 1.193
C9: C7 1.508, O10 1.410, H17 1.087, H18 1.089
O10: C9 1.410, C11 1.357
C11: O10 1.357, C12 1.495, O13 1.202
C12: C11 1.495, H19 1.088, H20 1.088, H21 1.083
O13: C11 1.202

Double bonds: C4=O5, C7=O8, C11=O13
Triple bond: C1#C2

SMILES: C#CCC(=O)OC(=O)COC(C)=O

---

21
C8H11OP
C 1.939 -2.193 2.214
O 0.690 -1.538 2.313
C 0.359 -0.694 1.298
C -0.893 -0.083 1.399
C -1.320 0.789 0.413
C -0.519 1.080 -0.695
C -1.006 1.993 -1.779
P -1.955 1.168 -3.151
C 0.726 0.469 -0.776
C 1.174 -0.414 0.206
H 1.997 -2.794 1.305
H 2.007 -2.841 3.081
H 2.764 -1.478 2.228
H -1.509 -0.305 2.258
H -2.294 1.254 0.505
H -0.171 2.512 -2.252
H -1.661 2.764 -1.370
H -2.799 0.392 -2.325
H -1.048 0.105 -3.360
H 1.369 0.679 -1.621
H 2.149 -0.865 0.107

Bonds of each atom but hydrogen, with their lengths:
C1: O2 1.414, H11 1.091, H12 1.085, H13 1.092
O2: C1 1.414, C3 1.361
C3: O2 1.361, C4 1.397, C10 1.391
C4: C3 1.397, C5 1.384, H14 1.080
C5: C4 1.384, C6 1.398, H15 1.083
C6: C5 1.398, C7 1.499, C9 1.389
C7: C6 1.499, P8 1.861, H16 1.091, H17 1.091
P8: C7 1.861, H18 1.413, H19 1.413
C9: C6 1.389, C10 1.395, H20 1.082
C10: C3 1.391, C9 1.395, H21 1.079

Aromatic bonds: C3:C4, C3:C10, C4:C5, C5:C6, C6:C9, C9:C10

SMILES: COc1ccc(CP)cc1

---

18
C7H10O
C 1.336 -1.498 -2.298
C 0.798 -0.464 -1.995
C 0.168 0.790 -1.583
C 0.734 1.277 -0.272
O -0.033 2.264 0.418
C 0.134 0.974 1.028
C -1.086 0.123 1.218
C -0.702 -1.338 1.430
H 1.805 -2.408 -2.577
H -0.909 0.660 -1.501
H 0.340 1.552 -2.345
H 1.800 1.482 -0.297
H 0.808 0.993 1.880
H -1.635 0.499 2.083
H -1.749 0.226 0.361
H -1.584 -1.950 1.612
H -0.039 -1.447 2.287
H -0.187 -1.732 0.555

Bonds of each atom but hydrogen, with their lengths:
C1: C2 1.204, H9 1.061
C2: C1 1.204, C3 1.463
C3: C2 1.463, C4 1.509, H10 1.088, H11 1.091
C4: C3 1.509, O5 1.428, C6 1.463, H12 1.086
O5: C4 1.428, C6 1.437
C6: C4 1.463, O5 1.437, C7 1.500, H13 1.087
C7: C6 1.500, C8 1.525, H14 1.091, H15 1.088
C8: C7 1.525, H16 1.089, H17 1.089, H18 1.089

Triple bond: C1#C2

SMILES: C#CC[C@H]1O[C@H]1CC

---

25
C7H12O6
C -1.158 -3.307 -0.492
O -1.422 -2.006 0.046
C -1.491 -1.037 -0.870
O -1.413 -1.239 -2.060
C -1.717 0.319 -0.255
C -0.716 1.366 -0.757
O -0.762 1.492 -2.158
C 0.711 1.118 -0.281
O 1.076 -0.196 -0.658
C 0.864 1.312 1.220
C 2.295 1.158 1.654
O 3.192 0.731 0.968
O 2.482 1.538 2.928
H -0.221 -3.295 -1.042
H -1.096 -3.968 0.363
H -1.961 -3.612 -1.159
H -1.698 0.238 0.829
H -2.712 0.644 -0.558
H -1.023 2.334 -0.356
H -0.800 0.599 -2.524
H 1.343 1.845 -0.801
H 2.017 -0.281 -0.472
H 0.512 2.294 1.539
H 0.285 0.565 1.767
H 3.415 1.385 3.128

Bonds of each atom but hydrogen, with their lengths:
C1: O2 1.432, H14 1.087, H15 1.082, H16 1.088
O2: C1 1.432, C3 1.335
C3: O2 1.335, O4 1.210, C5 1.506
O4: C3 1.210
C5: C3 1.506, C6 1.533, H17 1.087, H18 1.090
C6: C5 1.533, O7 1.407, C8 1.525, H19 1.092
O7: C6 1.407, H20 0.966
C8: C6 1.525, O9 1.415, C10 1.521, H21 1.095
O9: C8 1.415, H22 0.963
C10: C8 1.521, C11 1.503, H23 1.091, H24 1.092
C11: C10 1.503, O12 1.207, O13 1.343
O12: C11 1.207
O13: C11 1.343, H25 0.966

Double bonds: C3=O4, C11=O12

SMILES: COC(=O)C[C@H](O)[C@H](O)CC(=O)O

---

22
C8H10N2O2
N -0.687 -0.929 -2.176
C 0.507 -1.190 -1.376
C 0.115 -1.707 -0.013
C 1.270 -1.990 0.959
O 2.215 -2.730 0.977
N 0.809 -1.050 1.845
C -0.374 -0.683 1.074
C -0.421 0.754 0.713
C 0.481 1.765 0.777
C -0.174 2.921 0.238
C -1.418 2.520 -0.111
O -1.592 1.198 0.173
H -0.427 -0.689 -3.123
H -1.192 -0.135 -1.803
H 1.163 -0.320 -1.259
H 1.088 -1.970 -1.869
H -0.560 -2.556 -0.111
H 1.067 -0.854 2.798
H -1.316 -0.984 1.534
H 1.483 1.692 1.159
H 0.229 3.912 0.132
H -2.264 3.020 -0.543

Bonds of each atom but hydrogen, with their lengths:
N1: C2 1.461, H13 1.011, H14 1.012
C2: N1 1.461, C3 1.510, H15 1.096, H16 1.090
C3: C2 1.510, C4 1.536, C7 1.571, H17 1.089
C4: C3 1.536, O5 1.200, N6 1.372
O5: C4 1.200
N6: C4 1.372, C7 1.459, H18 1.007
C7: C3 1.571, N6 1.459, C8 1.482, H19 1.091
C8: C7 1.482, C9 1.356, O12 1.364
C9: C8 1.356, C10 1.434, H20 1.075
C10: C9 1.434, C11 1.353, H21 1.075
C11: C10 1.353, O12 1.363, H22 1.073
O12: C8 1.364, C11 1.363

Double bond: C4=O5
Aromatic bonds: C8:C9, C8:O12, C9:C10, C10:C11, C11:O12

SMILES: NC[C@H]1C(=O)N[C@H]1c1ccco1